A relaxed molecule: calculated positions (Å); atoms in the order of the SMILES, hydrogens last

C=C(C)CC(=O)/C=C(\O)CCO

Bonds of each atom but hydrogen, with their lengths:
C1: C2 1.333, H13 1.082, H14 1.080
C2: C1 1.333, C3 1.500, C4 1.506
C3: C2 1.500, H15 1.087, H16 1.092, H17 1.092
C4: C2 1.506, C5 1.514, H18 1.092, H19 1.090
C5: C4 1.514, O6 1.238, C7 1.444
O6: C5 1.238
C7: C5 1.444, C8 1.360, H20 1.079
C8: C7 1.360, O9 1.333, C10 1.490
O9: C8 1.333, H21 0.997
C10: C8 1.490, C11 1.530, H22 1.091, H23 1.089
C11: C10 1.530, O12 1.410, H24 1.095, H25 1.088
O12: C11 1.410, H26 0.961

Angles: C1–C2–C3 123°, C1–C2–C4 122°, C3–C2–C4 116°, C2–C4–C5 112°, C4–C5–O6 120°, C4–C5–C7 118°, O6–C5–C7 122°, C5–C7–C8 121°, C7–C8–O9 122°, C7–C8–C10 124°, O9–C8–C10 114°, C8–C10–C11 112°, C10–C11–O12 113°

atom,x (Å),y (Å),z (Å)
C1,-0.499,-3.386,-0.134
C2,0.575,-2.602,-0.234
C3,1.572,-2.446,0.876
C4,0.859,-1.809,-1.483
C5,0.854,-0.320,-1.210
O6,1.879,0.349,-1.397
C7,-0.365,0.274,-0.713
C8,-0.424,1.603,-0.430
O9,0.629,2.403,-0.595
C10,-1.623,2.293,0.124
C11,-1.338,2.919,1.491
O12,-0.521,4.065,1.414
H13,-0.693,-3.955,0.766
H14,-1.200,-3.487,-0.950
H15,1.286,-3.028,1.748
H16,1.665,-1.399,1.171
H17,2.562,-2.769,0.548
H18,0.102,-2.026,-2.239
H19,1.842,-2.056,-1.885
H20,-1.233,-0.346,-0.549
H21,1.361,1.822,-0.942
H22,-1.930,3.085,-0.561
H23,-2.437,1.574,0.210
H24,-0.897,2.164,2.151
H25,-2.277,3.242,1.936
H26,0.250,3.837,0.887